# Calculated reaction enthalpies from bond strengths (gas phase, 298.15 K, bond dissociation enthalpies in kcal/mol, ±0.5 kcal/mol)

C=CC=CC=CN(C)C + N -> C=CN + C=CC=CN(C)C: ΔH 11.0 kcal/mol
  broken: C-C in C=CC=CC=CN(C)C 117.7, N-H in N 107.2
  formed: C-N in C=CN 102.1, C-H in C=CC=CN(C)C 111.8